**Electron affinities of radicals, computed (isolated molecules, 298.15 K, ±0.02 eV)**

| radical | anion | electron affinity (eV) |
| --- | --- | --- |
| CSCOP([O])(=O)O | CSCOP(=O)([O-])O | 4.038 |